**Calculated reaction enthalpies from bond strengths (gas phase, 298.15 K, bond dissociation enthalpies in kcal/mol, from a machine-learned potential, ±0.4 kcal/mol)**

CCC(C)=N + BrBr -> CCC(=N)CBr + Br
Broken: C-H in CCC(C)=N 93.6, Br-Br in BrBr 46.0
Formed: C-Br in CCC(=N)CBr 60.9, H-Br in Br 87.2
ΔH = 139.6 - 148.1 = -8.5 kcal/mol